# Heats of reaction, computed (isolated molecules, 298.15 K, machine-learned potential, ±0.03 eV)

reaction	type	ΔH (eV)	ΔG (eV)
CC(=O)Oc1csc(Cl)c1C(F)(F)F + hydrogen chloride (Cl) -> CC(=O)Oc1cscc1C(F)(F)F + chlorine (ClCl)	reverse of the chlorination of the aromatic ring	0.921	0.891
CSc1cc(Cl)nc(F)n1 + hydrogen chloride (Cl) -> CSc1ccnc(F)n1 + chlorine (ClCl)	reverse of the chlorination of the aromatic ring	1.288	1.267
OB(O)C1CCCCCC2NCNC21Cl + hydrogen chloride (Cl) -> OB(O)C1CCCCCC2NCNC21 + chlorine (ClCl)	reverse of the chlorination of a saturated carbon	1.318	1.329
COC(=O)C1CN(Br)CCO1 + water (O) -> O=C(O)C1CN(Br)CCO1 + methanol (CO)	reverse of the esterification with methanol	0.193	0.137
CC(Cl)c1ccc2c(O)c[nH]c2c1 + hydrogen chloride (Cl) -> CCc1ccc2c(O)c[nH]c2c1 + chlorine (ClCl)	reverse of the chlorination of a saturated carbon	1.323	1.282
CS(=O)C=[N+]=[N-] + water (O) -> CSC=[N+]=[N-] + hydrogen peroxide (OO)	reverse of the oxidation of the sulfur atom with hydrogen peroxide	2.162	2.096
O=C(O)CC(O)CCl -> O=C(O)CC=CCl + water (O)	reverse of the addition of water to the C=C bond	0.542	0.023
COCC(N)(C#N)Cc1ccc(C)cc1[N+](=O)[O-] + water (O) -> COCC(N)(C#N)Cc1ccc(C)cc1 + nitric acid (O[N+](=O)[O-])	reverse of the nitration of the aromatic ring with nitric acid	1.132	1.028
CC(C)(C)C(Cl)C(=O)CC(=O)N=[N+]=[N-] + hydrogen chloride (Cl) -> CC(C)(C)CC(=O)CC(=O)N=[N+]=[N-] + chlorine (ClCl)	reverse of the chlorination of a saturated carbon	1.209	1.166
CS(=O)C=CC(Cl)Br + hydrogen chloride (Cl) -> CS(=O)C=CCBr + chlorine (ClCl)	reverse of the chlorination of a saturated carbon	1.106	1.069
hydrogen cyanide (C#N) + CCc1ncccc1C -> CCc1ncccc1C#N + methane (C)	reverse of the exchange of groups with methane	-0.389	-0.371
C=CCOC(Cl)CCCO -> C=CCOC=CCCO + hydrogen chloride (Cl)	reverse of the addition of hydrogen chloride to the C=C bond	0.720	0.250